## Isomers, calculated (isolated molecules, 298.15 K, from a machine-learned potential, ±1.8 kJ/mol)

### C6H10OS

| isomer | enthalpy above the lowest of these (kJ/mol) |
| --- | --- |
| COC=C=CCSC | 134 |
| COCCC=C=CS | 135 |
| C=C/C=C(\O)CSC | 0 |
| C=CC/C(O)=C/SC | 11 |

### C9H12OSi

| isomer | enthalpy above the lowest of these (kJ/mol) |
| --- | --- |
| Cc1ccc(C(=O)C[SiH3])cc1 | 0 |
| [SiH3]C/C=C\Oc1ccccc1 | 107 |